Isomers of C10H15NO2 (computed, isolated molecules, 298.15 K, machine-learned potential, ±1 kJ/mol):

isomer: enthalpy above the lowest of these (kJ/mol)
- CCC/N=C(/Cc1ccco1)OC: 17
- CCC/N=C(\Cc1ccco1)OC: 0